Bonds broken and formed, calculated (gas phase, 298.15 K, bond dissociation enthalpies in kJ/mol, ±2 kJ/mol)

C=CCCC(=O)C=CS + O -> O=C(O)C=CS + C=CCC; broken C-C in C=CCCC(=O)C=CS 359, O-H in O 496; formed C-O in O=C(O)C=CS 461, C-H in C=CCC 425; ΔH 855 - 886 = -31 kJ/mol